**Conformers of CN[C@]1(NC(=O)c2cccnn2)CC[C@@]2(Cl)C[C@H]2C1 (computed, gas phase, atoms numbered as in the SMILES, hydrogens last, machine-learned potential, ±0.4 kJ/mol)**

conformer: shape | relative energy (kJ/mol)
- 1: C1-N2-C3-N4 57°; N2-C3-N4-C5 53°; C3-N4-C5-O6 2°; N4-C5-C7-C8 -178° | 0.0
- 2: C1-N2-C3-N4 -56°; N2-C3-N4-C5 -55°; C3-N4-C5-O6 -4°; N4-C5-C7-C8 179° | 5.6
- 3: C1-N2-C3-N4 62°; N2-C3-N4-C5 -179°; C3-N4-C5-O6 2°; N4-C5-C7-C8 -179° | 8.6
- 4: C1-N2-C3-N4 -76°; N2-C3-N4-C5 -177°; C3-N4-C5-O6 -5°; N4-C5-C7-C8 178° | 13.1
- 5: C1-N2-C3-N4 59°; N2-C3-N4-C5 -84°; C3-N4-C5-O6 -2°; N4-C5-C7-C8 178°; hydrogen bond N4-H···N12 2.12 Å | 14.4